Calculated positions (Å), relaxed molecules. Atoms in the order of the SMILES, hydrogens last

Clc1ccc([C@H]2CCC=C[C@@H]2C2CC2)cc1:

atom x y z
Cl1 -2.90 2.92 -3.74
C2 -1.91 2.23 -2.49
C3 -0.53 2.21 -2.64
C4 0.25 1.65 -1.64
C5 -0.32 1.11 -0.49
C6 0.54 0.49 0.58
C7 0.32 1.14 1.95
C8 1.33 0.63 2.96
C9 1.45 -0.86 2.91
C10 0.97 -1.60 1.91
C11 0.31 -1.03 0.68
C12 0.80 -1.76 -0.55
C13 -0.08 -1.90 -1.75
C14 0.21 -3.10 -0.89
C15 -1.71 1.15 -0.37
C16 -2.51 1.70 -1.36
H17 -0.08 2.63 -3.53
H18 1.33 1.63 -1.76
H19 1.59 0.64 0.30
H20 0.38 2.23 1.85
H21 -0.69 0.91 2.30
H22 2.31 1.09 2.77
H23 1.05 0.95 3.97
H24 1.95 -1.35 3.74
H25 1.07 -2.68 1.94
H26 -0.77 -1.21 0.75
H27 1.86 -1.64 -0.74
H28 0.37 -1.86 -2.73
H29 -1.07 -1.47 -1.70
H30 -0.58 -3.46 -0.25
H31 0.86 -3.86 -1.28
H32 -2.18 0.73 0.52
H33 -3.59 1.73 -1.25

Double bond: C9=C10
Aromatic bonds: C2:C3, C2:C16, C3:C4, C4:C5, C5:C15, C15:C16

Angles: Cl1–C2–C3 120°, Cl1–C2–C16 119°, C3–C2–C16 121°, C2–C3–C4 119°, C3–C4–C5 121°, C4–C5–C6 121°, C4–C5–C15 118°, C6–C5–C15 121°, C5–C6–C7 112°, C5–C6–C11 112°, C7–C6–C11 110°, C6–C7–C8 111°, C7–C8–C9 111°, C8–C9–C10 123°, C9–C10–C11 124°, C6–C11–C10 111°, C6–C11–C12 112°, C10–C11–C12 110°, C11–C12–C13 121°, C11–C12–C14 119°, C13–C12–C14 60°, C12–C13–C14 60°, C12–C14–C13 60°, C5–C15–C16 122°, C2–C16–C15 119°

N#Cc1ccc(/C=C\[C@H]2C[C@@H]2CCl)cc1:

atom x y z
N1 -0.70 2.25 -5.47
C2 -0.32 1.69 -4.53
C3 0.16 0.99 -3.37
C4 -0.06 1.51 -2.10
C5 0.40 0.83 -0.98
C6 1.08 -0.38 -1.11
C7 1.60 -1.12 0.05
C8 0.98 -1.29 1.23
C9 -0.36 -0.82 1.61
C10 -1.07 -1.51 2.75
C11 -0.56 -0.11 2.92
C12 -1.54 1.01 2.99
Cl13 -0.84 2.53 2.35
C14 1.33 -0.87 -2.40
C15 0.87 -0.20 -3.52
H16 -0.59 2.45 -1.99
H17 0.25 1.27 0.00
H18 2.56 -1.60 -0.09
H19 1.51 -1.85 1.99
H20 -1.00 -0.48 0.80
H21 -2.14 -1.65 2.67
H22 -0.54 -2.30 3.26
H23 0.33 0.02 3.53
H24 -2.42 0.79 2.38
H25 -1.85 1.22 4.01
H26 1.88 -1.80 -2.51
H27 1.05 -0.60 -4.51

Double bond: C7=C8
Triple bond: N1#C2
Aromatic bonds: C3:C4, C3:C15, C4:C5, C5:C6, C6:C14, C14:C15

Angles: N1–C2–C3 180°, C2–C3–C4 120°, C2–C3–C15 120°, C4–C3–C15 120°, C3–C4–C5 120°, C4–C5–C6 121°, C5–C6–C7 122°, C5–C6–C14 118°, C7–C6–C14 119°, C6–C7–C8 126°, C7–C8–C9 127°, C8–C9–C10 119°, C8–C9–C11 120°, C10–C9–C11 60°, C9–C10–C11 60°, C9–C11–C10 60°, C9–C11–C12 119°, C10–C11–C12 119°, C11–C12–Cl13 111°, C6–C14–C15 121°, C3–C15–C14 120°

C7=C8 Z: C6 and C9 on the same side

N#Cc1ccc(C/C=C\S)cc1:

atom x y z
N1 0.49 5.25 -0.65
C2 0.25 4.12 -0.55
C3 -0.04 2.72 -0.42
C4 -1.34 2.30 -0.14
C5 -1.61 0.94 -0.02
C6 -0.60 0.00 -0.17
C7 -0.89 -1.48 -0.03
C8 -0.09 -2.10 1.08
C9 0.94 -2.93 0.91
S10 1.54 -3.42 -0.67
C11 0.70 0.43 -0.44
C12 0.98 1.78 -0.57
H13 -2.12 3.03 -0.02
H14 -2.62 0.62 0.19
H15 -0.67 -1.98 -0.97
H16 -1.95 -1.62 0.16
H17 -0.36 -1.83 2.09
H18 1.48 -3.32 1.76
H19 2.43 -4.31 -0.21
H20 1.49 -0.30 -0.55
H21 1.99 2.11 -0.79

Double bond: C8=C9
Triple bond: N1#C2
Aromatic bonds: C3:C4, C3:C12, C4:C5, C5:C6, C6:C11, C11:C12

Angles: N1–C2–C3 180°, C2–C3–C4 120°, C2–C3–C12 120°, C4–C3–C12 120°, C3–C4–C5 120°, C4–C5–C6 121°, C5–C6–C7 121°, C5–C6–C11 119°, C7–C6–C11 120°, C6–C7–C8 112°, C7–C8–C9 125°, C8–C9–S10 123°, C6–C11–C12 120°, C3–C12–C11 120°

C8=C9 Z: C7 and S10 on the same side

O=Cc1cc(CO)on1:

atom x y z
O1 -1.21 3.40 -0.22
C2 -1.25 2.59 0.67
C3 -0.63 1.25 0.55
C4 0.07 0.69 -0.54
C5 0.41 -0.54 -0.09
C6 1.13 -1.71 -0.67
O7 0.28 -2.82 -0.88
O8 -0.05 -0.71 1.17
N9 -0.71 0.43 1.57
H10 -1.75 2.79 1.63
H11 0.27 1.13 -1.50
H12 1.52 -1.43 -1.65
H13 1.97 -1.97 -0.03
H14 -0.05 -3.11 -0.03

Double bond: O1=C2
Aromatic bonds: C3:C4, C3:N9, C4:C5, C5:O8, O8:N9

Angles: O1–C2–C3 122°, C2–C3–C4 129°, C2–C3–N9 119°, C4–C3–N9 113°, C3–C4–C5 103°, C4–C5–C6 135°, C4–C5–O8 110°, C6–C5–O8 115°, C5–C6–O7 113°, C5–O8–N9 109°, C3–N9–O8 105°

COCC(=O)Cc1ccncc1:

atom x y z
C1 1.92 -1.16 2.13
O2 1.78 -0.83 0.76
C3 1.84 0.55 0.56
C4 1.52 0.89 -0.89
O5 1.92 1.91 -1.38
C6 0.60 -0.07 -1.63
C7 -0.79 0.01 -1.05
C8 -1.32 -1.00 -0.26
C9 -2.60 -0.85 0.26
N10 -3.36 0.23 0.07
C11 -2.84 1.21 -0.68
C12 -1.57 1.15 -1.25
H13 1.88 -2.24 2.21
H14 2.87 -0.80 2.53
H15 1.10 -0.72 2.71
H16 2.82 0.96 0.80
H17 1.09 1.07 1.18
H18 0.60 0.24 -2.67
H19 0.99 -1.08 -1.54
H20 -0.75 -1.90 -0.06
H21 -3.04 -1.63 0.87
H22 -3.46 2.08 -0.83
H23 -1.20 1.97 -1.85

Double bond: C4=O5
Aromatic bonds: C7:C8, C7:C12, C8:C9, C9:N10, N10:C11, C11:C12

Angles: C1–O2–C3 111°, O2–C3–C4 110°, C3–C4–O5 121°, C3–C4–C6 117°, O5–C4–C6 123°, C4–C6–C7 110°, C6–C7–C8 122°, C6–C7–C12 120°, C8–C7–C12 118°, C7–C8–C9 119°, C8–C9–N10 124°, C9–N10–C11 117°, N10–C11–C12 123°, C7–C12–C11 119°

C/N=C(/CC(N)=O)[C@H]1CO1:

atom x y z
C1 1.68 1.27 -1.97
N2 0.90 1.55 -0.77
C3 0.07 0.68 -0.39
C4 -0.75 0.94 0.84
C5 -0.46 -0.06 1.95
N6 -1.48 -0.25 2.83
O7 0.63 -0.58 2.08
C8 -0.22 -0.59 -1.13
C9 0.27 -1.90 -0.66
O10 -1.09 -1.52 -0.47
H11 2.59 1.86 -1.94
H12 1.11 1.59 -2.86
H13 1.94 0.22 -2.08
H14 -1.81 0.92 0.59
H15 -0.50 1.93 1.21
H16 -1.34 -0.97 3.53
H17 -2.41 0.00 2.59
H18 -0.41 -0.48 -2.19
H19 0.42 -2.68 -1.39
H20 0.86 -1.94 0.25

Double bonds: N2=C3, C5=O7

Angles: C1–N2–C3 118°, N2–C3–C4 119°, N2–C3–C8 124°, C4–C3–C8 116°, C3–C4–C5 112°, C4–C5–N6 115°, C4–C5–O7 122°, N6–C5–O7 123°, C3–C8–C9 122°, C3–C8–O10 116°, C9–C8–O10 59°, C8–C9–O10 59°, C8–O10–C9 62°

N2=C3 Z: C1 and C8 on the same side

CS[C@H]1COC(=O)[C@H]1C#N:

atom x y z
C1 -1.75 1.53 -1.09
S2 -1.60 -0.13 -0.40
C3 -0.16 0.07 0.68
C4 -0.11 -1.08 1.67
O5 0.58 -2.15 1.01
C6 1.34 -1.67 0.00
O7 2.01 -2.35 -0.71
C8 1.19 -0.14 -0.03
C9 1.34 0.42 -1.36
N10 1.46 0.92 -2.40
H11 -0.91 1.77 -1.73
H12 -1.85 2.26 -0.29
H13 -2.66 1.52 -1.68
H14 -0.22 1.04 1.18
H15 -1.10 -1.45 1.95
H16 0.44 -0.81 2.57
H17 1.99 0.25 0.61

Double bond: C6=O7
Triple bond: C9#N10

Angles: C1–S2–C3 101°, S2–C3–C4 109°, S2–C3–C8 114°, C4–C3–C8 100°, C3–C4–O5 106°, C4–O5–C6 110°, O5–C6–O7 124°, O5–C6–C8 108°, O7–C6–C8 128°, C3–C8–C6 102°, C3–C8–C9 117°, C6–C8–C9 113°, C8–C9–N10 177°

C=C(O)CO/C=C/Oc1ccccc1:

atom x y z
C1 -1.14 0.68 2.90
C2 -0.69 -0.57 2.84
O3 0.56 -0.90 3.26
C4 -1.52 -1.74 2.38
O5 -0.75 -2.69 1.67
C6 -0.35 -2.33 0.41
C7 -0.63 -1.19 -0.22
O8 -0.23 -1.06 -1.53
C9 0.38 0.13 -1.85
C10 0.49 0.40 -3.21
C11 1.10 1.57 -3.63
C12 1.59 2.49 -2.70
C13 1.47 2.21 -1.34
C14 0.86 1.03 -0.91
H15 -2.14 0.91 2.56
H16 -0.53 1.47 3.31
H17 0.74 -1.80 2.96
H18 -1.89 -2.28 3.25
H19 -2.37 -1.40 1.78
H20 0.24 -3.10 -0.06
H21 -1.18 -0.37 0.20
H22 0.11 -0.32 -3.92
H23 1.19 1.78 -4.69
H24 2.06 3.40 -3.02
H25 1.84 2.90 -0.61
H26 0.79 0.81 0.15

Double bonds: C1=C2, C6=C7
Aromatic bonds: C9:C10, C9:C14, C10:C11, C11:C12, C12:C13, C13:C14

Angles: C1–C2–O3 122°, C1–C2–C4 124°, O3–C2–C4 114°, C2–C4–O5 112°, C4–O5–C6 116°, O5–C6–C7 127°, C6–C7–O8 118°, C7–O8–C9 116°, O8–C9–C10 116°, O8–C9–C14 124°, C10–C9–C14 121°, C9–C10–C11 120°, C10–C11–C12 121°, C11–C12–C13 119°, C12–C13–C14 121°, C9–C14–C13 119°

C6=C7 E: O5 and O8 on opposite sides